## Conformers of CC/C(=N/[C@@H]1CC[C@H](O)C[C@]1(Br)NC(C)=O)C1CC1 (calculated, isolated molecules, atoms numbered as in the SMILES, hydrogens last, from a machine-learned potential, ±0.4 kJ/mol)

conformer,shape,ΔE (kJ/mol)
1,C1-C2-C3-N4 -97°; C3-N4-C5-C6 -108°; C7-C8-O9-H31 -62°; C10-C11-N13-C14 52°; C11-N13-C14-C15 177°; N4 on C5 axial; O9 on C8 equatorial; Br12 on C11 axial; N13 on C11 equatorial,0.0
2,C1-C2-C3-N4 6°; C3-N4-C5-C6 -132°; C7-C8-O9-H31 170°; C10-C11-N13-C14 55°; C11-N13-C14-C15 -9°; N4 on C5 axial; O9 on C8 equatorial; Br12 on C11 axial; N13 on C11 equatorial,1.2
3,C1-C2-C3-N4 95°; C3-N4-C5-C6 -98°; C7-C8-O9-H31 177°; C10-C11-N13-C14 49°; C11-N13-C14-C15 175°; hydrogen bond N13-H···N4 2.04 Å,1.4
4,C1-C2-C3-N4 96°; C3-N4-C5-C6 -104°; C7-C8-O9-H31 64°; C10-C11-N13-C14 53°; C11-N13-C14-C15 177°; N4 on C5 axial; O9 on C8 equatorial; Br12 on C11 axial; N13 on C11 equatorial,3.7
5,C1-C2-C3-N4 96°; C3-N4-C5-C6 -100°; C7-C8-O9-H31 61°; C10-C11-N13-C14 50°; C11-N13-C14-C15 169°; hydrogen bond N13-H···N4 2.05 Å,6.4